Calculated bond dissociation enthalpies of NC(=O)c1nc(-c2ccccc2)c[nH]1 (isolated molecules, 298.15 K, from a machine-learned potential, ±0.03 eV):

bond	radicals formed	bond dissociation enthalpy (eV)
N-H	NC(=O)C1=NC(c2ccccc2)=C[N]1 + hydrogen atom ([H])	4.210
C-N	amino radical ([NH2]) + O=[C]c1nc(-c2ccccc2)c[nH]1	4.580
C-C	N[C]=O + [c]1nc(-c2ccccc2)c[nH]1	4.840
C-H	NC(=O)c1nc(-c2[c]cccc2)c[nH]1 + hydrogen atom ([H])	4.860
C-H	NC(=O)c1nc(-c2c[c]ccc2)c[nH]1 + hydrogen atom ([H])	4.880
C-H	NC(=O)c1nc(-c2cc[c]cc2)c[nH]1 + hydrogen atom ([H])	4.900
N-H	[NH]C(=O)c1nc(-c2ccccc2)c[nH]1 + hydrogen atom ([H])	5.032
C-H	NC(=O)c1nc(-c2ccccc2)[c][nH]1 + hydrogen atom ([H])	5.214
C-C	NC(=O)c1n[c]c[nH]1 + phenyl radical ([c]1ccccc1)	5.413